# Conformers of C#CCN(SC)C(=O)O (calculated, gas phase, atoms numbered as in the SMILES, hydrogens last, from a machine-learned potential, ±0.1 kcal/mol)

conformer: shape | ΔE (kcal/mol)
1: C2-C3-N4-S5 80°; C3-N4-S5-C6 -94°; C3-N4-C7-O8 -6°; N4-C7-O9-H16 178° | 0.00
2: C2-C3-N4-S5 -83°; C3-N4-S5-C6 96°; C3-N4-C7-O8 -169°; N4-C7-O9-H16 -180° | 0.72
3: C2-C3-N4-S5 -81°; C3-N4-S5-C6 86°; C3-N4-C7-O8 3°; N4-C7-O9-H16 -2° | 0.82
4: C2-C3-N4-S5 80°; C3-N4-S5-C6 109°; C3-N4-C7-O8 179°; N4-C7-O9-H16 -178° | 1.78
5: C2-C3-N4-S5 -68°; C3-N4-S5-C6 -92°; C3-N4-C7-O8 5°; N4-C7-O9-H16 6° | 1.79